Computed electron affinities of radicals (isolated molecules, 298.15 K, ±0.03 eV)

| radical | anion | electron affinity (eV) |
| --- | --- | --- |
| CC(=O)[CH]Nc1cccc(C(N)=O)c1 | CC(=O)[CH-]Nc1cccc(C(N)=O)c1 | 1.720 |
| CC(=O)C[N]c1cccc(C(N)=O)c1 | CC(=O)C[N-]c1cccc(C(N)=O)c1 | 2.338 |
| [CH2]C(=O)CNc1cccc(C(N)=O)c1 | [CH2-]C(=O)CNc1cccc(C(N)=O)c1 | 2.449 |
| CCCC([O])CCC(F)(F)F | CCCC([O-])CCC(F)(F)F | 2.493 |
| CS(=O)(=O)[C](N)C(=O)OCBr | CS(=O)(=O)[C-](N)C(=O)OCBr | 2.566 |
| [CH2]S(=O)(=O)C(N)C(=O)OCBr | [CH2-]S(=O)(=O)C(N)C(=O)OCBr | 2.848 |
| CC(=O)CNc1cccc(C([NH])=O)c1 | CC(=O)CNc1cccc(C([NH-])=O)c1 | 3.047 |